# Calculated conformers (isolated molecules, atoms numbered as in the SMILES, hydrogens last, from a machine-learned potential, ±0.004 eV)

## C/N=C\C=C\C(=O)O

conformer: shape, relative energy (eV)
1: N2-C3-C4-C5 -180°; C4-C5-C6-O7 0°; C5-C6-O8-H15 180°, 0.000
2: N2-C3-C4-C5 180°; C4-C5-C6-O7 180°; C5-C6-O8-H15 180°, 0.015
3: N2-C3-C4-C5 -44°; C4-C5-C6-O7 -1°; C5-C6-O8-H15 180°, 0.128
4: N2-C3-C4-C5 179°; C4-C5-C6-O7 158°; C5-C6-O8-H15 -8°, 0.291

15
C/N=C\C=C\C(=O)O conformer 1, 0.000 eV
C -0.9649 0.5819 -2.5424
N -1.6463 1.1814 -1.4009
C -1.2124 0.9237 -0.2290
C -0.0784 0.0735 0.1308
C 0.2713 -0.1202 1.4087
C 1.4212 -0.9848 1.7451
O 2.1188 -1.5649 0.9530
O 1.6087 -1.0554 3.0781
H 0.0813 0.8884 -2.5909
H -1.4592 0.9079 -3.4518
H -1.0020 -0.5079 -2.5028
H -1.7421 1.3849 0.6020
H 0.5001 -0.4163 -0.6411
H -0.2661 0.3407 2.2262
H 2.3700 -1.6331 3.2149

15
C/N=C\C=C\C(=O)O conformer 2, 0.015 eV
C -0.7238 -2.5699 0.0108
N 0.6788 -2.3020 -0.2848
C 1.0769 -1.0900 -0.3034
C 0.2790 0.1118 -0.0574
C 0.8347 1.3302 -0.1074
C 0.0930 2.5811 0.1318
O 0.5952 3.6759 0.0949
O -1.2152 2.3884 0.4006
H -1.0011 -2.2057 1.0015
H -1.3837 -2.1057 -0.7241
H -0.8853 -3.6427 -0.0159
H 2.1287 -0.9223 -0.5263
H -0.7730 0.0169 0.1694
H 1.8843 1.4668 -0.3292
H -1.5885 3.2673 0.5396

15
C/N=C\C=C\C(=O)O conformer 3, 0.128 eV
C -0.9699 -1.4549 1.5227
N -1.4702 -1.8456 0.2177
C -0.9722 -1.3523 -0.8463
C 0.0973 -0.3493 -1.0125
C 0.2218 0.7830 -0.3125
C 1.3134 1.7275 -0.6349
O 2.1539 1.5713 -1.4829
O 1.2629 2.8198 0.1545
H 0.0328 -1.0246 1.5117
H -1.6572 -0.7298 1.9601
H -0.9802 -2.3336 2.1627
H -1.3746 -1.7370 -1.7815
H 0.8024 -0.5190 -1.8194
H -0.4621 1.0637 0.4741
H 2.0018 3.3807 -0.1136

15
C/N=C\C=C\C(=O)O conformer 4, 0.291 eV
C -0.0596 0.5888 2.5259
N -0.6252 1.5617 1.5995
C -0.6238 1.2934 0.3533
C -0.0999 0.0913 -0.3009
C -0.1889 -0.0671 -1.6289
C 0.2546 -1.2636 -2.3888
O -0.1754 -1.5192 -3.4784
O 1.1598 -2.0773 -1.8019
H -0.5449 -0.3852 2.4402
H -0.2001 0.9511 3.5391
H 1.0114 0.4596 2.3578
H -1.0560 2.0378 -0.3120
H 0.3391 -0.6762 0.3253
H -0.6750 0.6822 -2.2397
H 1.4840 -1.6772 -0.9906

## C/N=C\C=C/C(F)(F)F

1: N2-C3-C4-C5 180°; C4-C5-C6-F7 180°, 0.000
2: N2-C3-C4-C5 -177°; C4-C5-C6-F7 57°, 0.002
3: N2-C3-C4-C5 180°; C4-C5-C6-F7 -123°, 0.026
4: N2-C3-C4-C5 66°; C4-C5-C6-F7 133°, 0.083

15
C/N=C\C=C/C(F)(F)F conformer 1, 0.000 eV
C -1.0741 -0.7313 2.3782
N -0.4490 -1.5039 1.3119
C -0.0186 -0.8950 0.2757
C -0.0859 0.5497 0.0272
C 0.3742 1.1611 -1.0701
C 1.0325 0.4555 -2.2181
F 1.3772 1.3330 -3.1649
F 2.1465 -0.1901 -1.8502
F 0.2294 -0.4507 -2.7898
H -1.3706 -1.4121 3.1696
H -1.9653 -0.2086 2.0263
H -0.3857 0.0032 2.7998
H 0.4392 -1.5108 -0.4910
H -0.5424 1.1693 0.7859
H 0.2925 2.2308 -1.1906

15
C/N=C\C=C/C(F)(F)F conformer 2, 0.002 eV
C -1.7990 -2.0137 -0.3549
N -0.3609 -1.9229 -0.5529
C 0.2522 -0.8366 -0.2826
C -0.3339 0.3941 0.2622
C 0.3414 1.5290 0.4768
C 1.7961 1.7202 0.1671
F 2.0854 1.4705 -1.1155
F 2.1606 2.9810 0.4175
F 2.5833 0.9263 0.9046
H -2.1760 -2.8266 -0.9684
H -2.3414 -1.1039 -0.6167
H -2.0097 -2.2609 0.6867
H 1.3228 -0.8350 -0.4571
H -1.3800 0.3818 0.5320
H -0.1410 2.3967 0.9010

15
C/N=C\C=C/C(F)(F)F conformer 3, 0.026 eV
C -1.8810 -1.9911 0.0690
N -1.8783 -0.6827 0.7108
C -0.8825 0.0997 0.5419
C 0.3064 -0.1995 -0.2677
C 1.3805 0.5687 -0.4889
C 1.6747 1.9419 0.0214
F 1.8885 2.7780 -1.0034
F 0.7148 2.4783 0.7740
F 2.7957 1.9327 0.7552
H -2.7840 -2.5163 0.3630
H -1.0222 -2.5945 0.3684
H -1.8784 -1.9017 -1.0188
H -0.9339 1.0574 1.0405
H 0.3199 -1.1670 -0.7506
H 2.1800 0.1961 -1.1148

15
C/N=C\C=C/C(F)(F)F conformer 4, 0.083 eV
C 1.8613 -0.6104 0.1221
N 1.7237 0.6161 -0.6394
C 0.6115 0.9175 -1.1726
C -0.6560 0.1407 -1.2001
C -1.4711 -0.1885 -0.1984
C -1.2983 0.1600 1.2439
F -2.4491 0.6323 1.7417
F -0.9804 -0.9240 1.9683
F -0.3611 1.0778 1.4687
H 1.0240 -1.3042 0.0279
H 2.7770 -1.1037 -0.1959
H 1.9808 -0.3460 1.1720
H 0.5837 1.8392 -1.7513
H -0.9720 -0.1561 -2.1948
H -2.3740 -0.7507 -0.3919